## Isomers, calculated (isolated molecules, 298.15 K)

### C9H15F2NO2 (±0.01 eV)

| isomer | ΔH relative to the lowest isomer listed (eV) |
| --- | --- |
| CC(=O)N[C@]1(O)CCCC[C@H]1C(F)F | 0.014 |
| CC(=O)N[C@]1(O)CCCC[C@@H]1C(F)F | 0.000 |

### C11H11NO4 (±0.011 eV)

| isomer | ΔH relative to the lowest isomer listed (eV) |
| --- | --- |
| CC(=O)/C=C/[C@H](O)c1ccc([N+](=O)[O-])cc1 | 0.024 |
| CC(=O)/C=C\[C@H](O)c1ccc([N+](=O)[O-])cc1 | 0.000 |

### C3H8N2O2Si (±0.008 eV)

| isomer | ΔH relative to the lowest isomer listed (eV) |
| --- | --- |
| C/N=C(\C[SiH3])[N+](=O)[O-] | 0.068 |
| C/N=C(/C[SiH3])[N+](=O)[O-] | 0.000 |

### C12H9NO2 (±0.03 eV)

| isomer | ΔH relative to the lowest isomer listed (eV) |
| --- | --- |
| CC(=O)OC=C=Cc1ccc(C#N)cc1 | 2.364 |
| C=Cc1ccc2ccc(C(=O)O)cc2n1 | 0.351 |
| O=C(O)c1cccc(-c2ccccc2)n1 | 0.000 |

### C10H9NO2 (±0.01 eV)

| isomer | ΔH relative to the lowest isomer listed (eV) |
| --- | --- |
| N#CC[C@H]1O[C@@H]1Oc1ccccc1 | 0.031 |
| N#CC[C@H]1O[C@H]1Oc1ccccc1 | 0.000 |

### C6H9F (±0.007 eV)

| isomer | ΔH relative to the lowest isomer listed (eV) |
| --- | --- |
| C=CCC/C=C/F | 0.019 |
| C=CCC/C=C\F | 0.000 |

### C11H15NO3S (±0.011 eV)

| isomer | ΔH relative to the lowest isomer listed (eV) |
| --- | --- |
| CO/C(Cc1ccccc1)=N\CS(C)(=O)=O | 0.153 |
| CO/C(Cc1ccccc1)=N/CS(C)(=O)=O | 0.000 |

### C7H12O2 (±0.018 eV)

| isomer | ΔH relative to the lowest isomer listed (eV) |
| --- | --- |
| C=CCCC(=O)COC | 1.550 |
| CC/C=C/C(=O)COC | 1.432 |
| CCC(=O)/C=C/COC | 1.340 |
| CCCC(=O)/C=C/CO | 0.952 |
| CCC(=O)/C=C\CCO | 0.876 |
| CCC/C=C/C(=O)CO | 0.844 |
| CC/C=C/C(=O)CCO | 0.811 |
| CC(C)CC(=O)CC=O | 0.488 |
| CC(C)CC(=O)/C=C\O | 0.280 |
| CCC(=O)CCC(C)=O | 0.044 |
| CCCC(=O)/C=C(/C)O | 0.043 |
| CC(=O)/C=C(\O)C(C)C | 0.000 |